Distorted molecules: computed positions (nm), relaxed positions (nm), forces (kJ/mol/nm, ±9) and work on the way back, half of force times distance (kJ/mol); atoms in the order of the SMILES, hydrogens last

C1=C[C@@H](c2cccs2)[C@H](Oc2ccccc2)CC1

atom x y z x0 y0 z0 Fx Fy Fz work
C1 -0.1469 0.2188 -0.1245 -0.1491 0.2212 -0.1265 -744 693 -562 2.2
C2 -0.1888 0.1059 -0.0712 -0.1850 0.1049 -0.0720 2875 -616 -376 5.9
C3 -0.0947 -0.0067 -0.0417 -0.0890 -0.0073 -0.0429 1950 -64 449 5.3
C4 -0.1136 -0.1255 -0.1323 -0.1154 -0.1256 -0.1321 243 190 904 -0.1
C5 -0.1643 -0.1291 -0.2588 -0.1671 -0.1275 -0.2588 -409 2891 -930 2.9
C6 -0.1650 -0.2533 -0.3152 -0.1720 -0.2580 -0.3152 -493 -3908 -141 10.9
C7 -0.1207 -0.3548 -0.2273 -0.1238 -0.3534 -0.2303 -137 2239 -1200 3.6
S8 -0.0632 -0.2840 -0.0858 -0.0732 -0.2850 -0.0817 -197 319 756 2.4
C9 0.0610 0.0420 -0.0474 0.0574 0.0390 -0.0547 -1787 -1567 -3929 19.9
O10 0.0907 0.1196 0.0588 0.0941 0.1174 0.0586 585 -6 644 0.9
C11 0.1149 0.0515 0.1703 0.1167 0.0545 0.1773 915 646 4588 17.9
C12 0.1366 0.1364 0.2851 0.1384 0.1393 0.2861 -120 1612 -1163 1.6
C13 0.1640 0.0844 0.4131 0.1648 0.0863 0.4113 -531 -1273 -4249 2.4
C14 0.1751 -0.0533 0.4249 0.1695 -0.0517 0.4301 117 491 3613 9.5
C15 0.1518 -0.1357 0.3182 0.1475 -0.1354 0.3218 454 -899 1739 2.0
C16 0.1231 -0.0878 0.1965 0.1210 -0.0836 0.1951 -1053 1234 -4624 6.9
C17 0.0761 0.1304 -0.1708 0.0771 0.1278 -0.1759 -1039 -2212 -2203 8.0
C18 -0.0116 0.2508 -0.1688 -0.0085 0.2534 -0.1669 1119 1810 -1559 2.6
H19 -0.2200 0.2938 -0.1403 -0.2244 0.2978 -0.1411 -622 700 -95 2.8
H20 -0.2867 0.0912 -0.0491 -0.2886 0.0873 -0.0456 -2634 -310 668 4.3
H21 -0.1013 -0.0318 0.0652 -0.1046 -0.0390 0.0606 -504 -383 -325 3.0
H22 -0.1962 -0.0388 -0.3189 -0.2010 -0.0380 -0.3089 299 -1012 1119 4.5
H23 -0.2137 -0.2841 -0.4082 -0.2101 -0.2800 -0.4137 378 478 186 1.1
H24 -0.1126 -0.4581 -0.2431 -0.1165 -0.4596 -0.2465 40 -1000 -245 1.1
H25 0.1248 -0.0515 -0.0680 0.1230 -0.0480 -0.0619 -582 1287 882 5.5
H26 0.1332 0.2534 0.2632 0.1342 0.2461 0.2698 7 -2592 645 11.6
H27 0.1781 0.1504 0.4876 0.1817 0.1530 0.4946 464 1773 2545 12.0
H28 0.1922 -0.0872 0.5350 0.1899 -0.0929 0.5279 -177 -12 -2262 8.3
H29 0.1556 -0.2403 0.3354 0.1505 -0.2427 0.3347 21 -753 -88 0.9
H30 0.1031 -0.1525 0.1073 0.1045 -0.1515 0.1129 300 204 1220 3.7
H31 0.1769 0.1577 -0.1840 0.1827 0.1533 -0.1851 1278 291 -110 3.1
H32 0.0473 0.0659 -0.2659 0.0491 0.0697 -0.2641 564 989 1835 4.0
H33 0.0339 0.3225 -0.1002 0.0347 0.3228 -0.0945 -143 191 144 0.4
H34 -0.0058 0.3096 -0.2738 -0.0087 0.3051 -0.2630 -439 -1435 2120 15.3

Sum of the work: 186.4 kJ/mol. Energy above the relaxed shape: 189.2 kJ/mol

O=NOCC1CCC1

atom x y z x0 y0 z0 Fx Fy Fz work
O1 -0.0438 0.2963 0.2555 -0.0423 0.2977 0.2546 -278 -190 179 -0.4
N2 -0.0385 0.2478 0.1488 -0.0357 0.2516 0.1470 621 388 -393 2.0
O3 -0.1383 0.1532 0.1269 -0.1354 0.1533 0.1279 -439 268 661 -0.3
C4 -0.1228 0.0966 -0.0016 -0.1198 0.0935 -0.0019 2422 -661 -76 4.7
C5 -0.0456 -0.0353 0.0085 -0.0452 -0.0367 0.0079 -514 -616 142 0.3
C6 -0.0125 -0.1092 -0.1239 -0.0116 -0.1098 -0.1242 300 -306 -128 0.2
C7 0.1271 -0.1461 -0.0648 0.1248 -0.1479 -0.0625 -1611 -585 1113 3.7
C8 0.1056 -0.0350 0.0392 0.1062 -0.0330 0.0391 309 989 -633 1.1
H9 -0.0676 0.1650 -0.0686 -0.0668 0.1639 -0.0662 -278 -97 372 0.4
H10 -0.2182 0.0794 -0.0393 -0.2206 0.0794 -0.0404 -1645 -185 -609 2.3
H11 -0.0984 -0.1050 0.0775 -0.0967 -0.1038 0.0767 257 495 -369 0.7
H12 -0.0773 -0.1908 -0.1593 -0.0777 -0.1897 -0.1563 169 338 234 0.5
H13 0.0025 -0.0387 -0.2050 0.0007 -0.0385 -0.2059 -141 201 -171 0.2
H14 0.1211 -0.2420 -0.0122 0.1201 -0.2450 -0.0136 94 17 -305 0.1
H15 0.2114 -0.1447 -0.1287 0.2122 -0.1448 -0.1270 788 136 -541 -0.2
H16 0.1397 -0.0502 0.1400 0.1373 -0.0496 0.1420 27 -160 407 0.3
H17 0.1500 0.0584 0.0026 0.1506 0.0598 0.0029 -79 -32 116 0.0

Sum of the work: 15.6 kJ/mol. Energy above the relaxed shape: 15.4 kJ/mol

FC(F)(F)C=C=CCc1ccccc1

atom x y z x0 y0 z0 Fx Fy Fz work
F1 0.0020 -0.2720 -0.1685 0.0020 -0.2720 -0.1685 -20 326 -188 0.0
C2 -0.1063 -0.2008 -0.2028 -0.1063 -0.2008 -0.2028 -1233 -1995 1027 0.0
F3 -0.1521 -0.2537 -0.3173 -0.1521 -0.2537 -0.3173 233 318 62 0.0
F4 -0.1991 -0.2215 -0.1094 -0.1991 -0.2215 -0.1094 -644 -1049 544 0.0
C5 -0.0872 -0.0608 -0.2048 -0.0722 -0.0565 -0.2198 7272 -2443 -8111 110.1
C6 -0.1276 0.0368 -0.1471 -0.1276 0.0368 -0.1471 -3317 5156 4342 0.0
C7 -0.1806 0.1283 -0.0705 -0.1806 0.1283 -0.0705 -97 289 144 0.0
C8 -0.1223 0.1694 0.0627 -0.1223 0.1694 0.0627 63 49 -96 0.0
C9 0.0035 0.0944 0.0964 0.0035 0.0944 0.0964 -14 9 7 0.0
C10 -0.0036 -0.0328 0.1530 -0.0036 -0.0328 0.1530 23 9 -20 0.0
C11 0.1121 -0.1060 0.1773 0.1121 -0.1060 0.1773 17 -9 -4 0.0
C12 0.2364 -0.0526 0.1450 0.2364 -0.0526 0.1450 8 12 -3 0.0
C13 0.2444 0.0743 0.0888 0.2444 0.0743 0.0888 -22 4 11 0.0
C14 0.1284 0.1473 0.0647 0.1284 0.1473 0.0647 12 -32 6 0.0
H15 0.0026 -0.0348 -0.2948 0.0026 -0.0348 -0.2948 -2283 -695 2276 0.0
H16 -0.2717 0.1773 -0.1031 -0.2717 0.1773 -0.1031 42 44 -24 0.0
H17 -0.1980 0.1528 0.1396 -0.1980 0.1528 0.1396 -18 0 -14 0.0
H18 -0.1029 0.2769 0.0605 -0.1029 0.2769 0.0605 13 1 36 0.0
H19 -0.1002 -0.0751 0.1769 -0.1002 -0.0751 0.1769 -22 -12 9 0.0
H20 0.1052 -0.2047 0.2207 0.1052 -0.2047 0.2207 -7 4 2 0.0
H21 0.3264 -0.1095 0.1634 0.3264 -0.1095 0.1634 -12 1 4 0.0
H22 0.3406 0.1166 0.0637 0.3406 0.1166 0.0637 11 0 0 0.0
H23 0.1350 0.2458 0.0204 0.1350 0.2458 0.0204 -5 12 -6 0.0

Sum of the work: 110.1 kJ/mol. Energy above the relaxed shape: 124.0 kJ/mol

O=C(CCCl)CCc1ccccc1

atom x y z x0 y0 z0 Fx Fy Fz work
O1 -0.0754 -0.2237 0.1187 -0.0793 -0.2352 0.1172 -296 -7321 19621 28.0
C2 -0.0723 -0.1870 0.0204 -0.0731 -0.1804 0.0092 -1283 7256 -20082 136.9
C3 0.0442 -0.1953 -0.0708 0.0531 -0.1812 -0.0735 3654 4935 3359 46.5
C4 0.1699 -0.2471 0.0031 0.1685 -0.2441 0.0007 -469 7823 251 11.8
Cl5 0.3028 -0.2352 -0.0979 0.3154 -0.2432 -0.1012 2343 -223 -1904 18.8
C6 -0.1950 -0.1108 -0.0420 -0.1914 -0.1037 -0.0461 -738 -294 -1505 0.7
C7 -0.2062 0.0206 0.0251 -0.2109 0.0257 0.0349 -2593 1440 5154 35.0
C8 -0.0875 0.1155 0.0275 -0.0877 0.1119 0.0319 88 -1132 2661 7.9
C9 -0.0705 0.1988 -0.0790 -0.0615 0.1948 -0.0773 5354 -1450 6057 32.1
C10 0.0530 0.2579 -0.0772 0.0564 0.2683 -0.0840 312 4984 -7700 52.6
C11 0.1570 0.2568 0.0010 0.1501 0.2595 0.0184 -9826 -10388 5687 69.4
C12 0.1347 0.1790 0.1262 0.1246 0.1776 0.1278 -4924 -153 -3524 22.2
C13 0.0068 0.1143 0.1448 0.0065 0.1045 0.1345 1247 1750 -5354 18.8
H14 0.0792 -0.0887 -0.1129 0.0762 -0.0781 -0.1015 -1102 -1122 1571 4.7
H15 0.0461 -0.2264 -0.1632 0.0330 -0.2344 -0.1669 -1059 -3008 -4531 27.4
H16 0.2007 -0.1820 0.0919 0.1919 -0.1889 0.0911 -1134 -1225 -833 9.5
H17 0.1450 -0.3357 0.0214 0.1481 -0.3473 0.0267 -984 -7209 2206 46.1
H18 -0.2941 -0.1690 -0.0288 -0.2800 -0.1664 -0.0368 1652 742 -241 13.6
H19 -0.1827 -0.0781 -0.1501 -0.1756 -0.0798 -0.1514 85 -1211 803 0.8
H20 -0.2459 0.0024 0.1429 -0.2346 -0.0014 0.1378 1518 139 -2461 14.6
H21 -0.3000 0.0741 -0.0002 -0.2963 0.0801 -0.0057 639 -97 -767 3.0
H22 -0.1393 0.2022 -0.1427 -0.1340 0.2020 -0.1574 -4837 701 -5441 27.1
H23 0.0844 0.3318 -0.1761 0.0750 0.3324 -0.1691 -1383 -1816 2282 13.9
H24 0.2257 0.3089 0.0096 0.2418 0.3164 0.0131 11159 8339 -140 120.9
H25 0.2034 0.1684 0.1972 0.1967 0.1706 0.2081 2783 -163 2688 5.1
H26 -0.0149 0.0383 0.2097 -0.0129 0.0404 0.2195 -209 -1294 2143 8.9

Sum of the work: 776.3 kJ/mol. Energy above the relaxed shape: 751.1 kJ/mol